# Reaction energies, computed (isolated molecules, 298.15 K, from a machine-learned potential, ±0.6 kcal/mol)

reaction: type | reaction enthalpy (kcal/mol) | ΔG (kcal/mol)
CCC(O)=CC(F)(F)F + C (methane) ⇌ CC (ethane) + CC(O)=CC(F)(F)F: exchange of groups with methane | 2.2 | 1.5
O=C(O)CC(=O)OCO + O (water) ⇌ O=C(O)CC(=O)O (malonic acid) + OCO: hydrolysis of the C(=O)-O bond | 3.5 | 2.6
C#CC1CNCS1 + OO (hydrogen peroxide) ⇌ C#CC1CNCS1=O + O (water): oxidation of the sulfur atom with hydrogen peroxide | -51.9 | -50.6
NCCC1CCC1 + C (methane) ⇌ CC1CCC1 (methylcyclobutane) + CCN (ethylamine): exchange of groups with methane | 2.7 | 0.9
O=CC=CC=CF + CN (methylamine) ⇌ CN=CC=CC=CF + O (water): imine formation with methylamine | -6.0 | -4.7
CSCC(=N)O + ClCl (chlorine) ⇌ N=C(O)CSCCl + Cl (hydrogen chloride): chlorination of a saturated carbon | -26.9 | -26.2
CCC(C)N + C (methane) ⇌ CC (ethane) + CCCN: exchange of groups with methane | 5.9 | 4.7
NC(CCO)C[N+](=O)[O-] ⇌ C=CC(N)C[N+](=O)[O-] + O (water): loss of water | 9.5 | -2.0
O=Cc1ccc(O)s1 + O[N+](=O)[O-] (nitric acid) ⇌ O=Cc1sc(O)cc1[N+](=O)[O-] + O (water): nitration of the aromatic ring with nitric acid | -24.8 | -23.3
Nc1ncno1 + ClCl (chlorine) ⇌ Nc1nc(Cl)no1 + Cl (hydrogen chloride): chlorination of the aromatic ring | -26.1 | -25.6
C[N+](C)([O-])CCCCl + ClCl (chlorine) ⇌ C[N+](C)([O-])C(Cl)CCCl + Cl (hydrogen chloride): chlorination of a saturated carbon | -29.4 | -28.5